Computed bond strengths (gas phase, 298.15 K, ±0.02 eV)

CCN=NC:

bond	radicals formed	bond dissociation enthalpy (eV)
C-N	CCN=[N] + methyl radical, [CH3]	2.306
C-N	ethyl radical, [CH2]C + CN=[N]	2.339
C-C	methyl radical, [CH3] + [CH2]N=NC	3.401
C-H	C[CH]N=NC + hydrogen atom, [H]	3.668
C-H	[CH2]N=NCC + hydrogen atom, [H]	3.865
C-H	[CH2]CN=NC + hydrogen atom, [H]	4.434

COC=C[N+](=O)[O-]:

bond	radicals formed	bond dissociation enthalpy (eV)
C-O	methyl radical, [CH3] + [O]C=C[N+](=O)[O-]	2.983
C-N	[CH]=COC + O=[N+][O-]	3.172
C-H	[CH2]OC=C[N+](=O)[O-] + hydrogen atom, [H]	4.336
C-O	methoxy radical, C[O] + [CH]=C[N+](=O)[O-]	4.530
C-H	CO[C]=C[N+](=O)[O-] + hydrogen atom, [H]	4.882
C-H	COC=[C][N+](=O)[O-] + hydrogen atom, [H]	5.088

O=C1NC(=O)C([SiH3])N1:

bond	radicals formed	bond dissociation enthalpy (eV)
C-Si	O=C1[CH]NC(=O)N1 + [SiH3]	3.013
C-H	O=C1N[C]([SiH3])C(=O)N1 + hydrogen atom, [H]	3.466
Si-H	O=C1NC(=O)C([SiH2])N1 + hydrogen atom, [H]	4.032
N-H	O=C1[N]C([SiH3])C(=O)N1 + hydrogen atom, [H]	4.426
N-H	O=C1[N]C(=O)C([SiH3])N1 + hydrogen atom, [H]	5.199

OCOc1cccc(Cl)c1:

bond	radicals formed	bond dissociation enthalpy (eV)
C-O	[CH2]O + [O]c1cccc(Cl)c1	3.065
C-Cl	OCOc1c[c]ccc1 + chlorine atom, [Cl]	4.193
C-H	O[CH]Oc1cccc(Cl)c1 + hydrogen atom, [H]	4.204
C-O	hydroxyl radical, [OH] + [CH2]Oc1cccc(Cl)c1	4.263
C-O	[O]CO + Clc1c[c]ccc1	4.336
O-H	[O]COc1cccc(Cl)c1 + hydrogen atom, [H]	4.595
C-H	OCOc1c[c]cc(Cl)c1 + hydrogen atom, [H]	4.889
C-H	OCOc1[c]ccc(Cl)c1 + hydrogen atom, [H]	4.931
C-H	OCOc1[c]c(Cl)ccc1 + hydrogen atom, [H]	4.972
C-H	OCOc1cc[c]c(Cl)c1 + hydrogen atom, [H]	5.002

CNC(=O)C(N)C1CC1:

bond	radicals formed	bond dissociation enthalpy (eV)
C-N	CNC(=O)[CH]C1CC1 + amino radical, [NH2]	3.472
C-H	CNC(=O)[C](N)C1CC1 + hydrogen atom, [H]	3.546
C-C	CN[C]=O + N[CH]C1CC1	3.560
C-C	CNC(=O)[CH]N + [CH]1CC1	3.608
C-H	[CH2]NC(=O)C(N)C1CC1 + hydrogen atom, [H]	4.034
C-N	methyl radical, [CH3] + [NH]C(=O)C(N)C1CC1	4.206
C-N	C[NH] + NC([C]=O)C1CC1	4.279
N-H	CNC(=O)C([NH])C1CC1 + hydrogen atom, [H]	4.377
C-H	CNC(=O)C(N)[C]1CC1 + hydrogen atom, [H]	4.616
C-H	CNC(=O)C(N)C1[CH]C1 + hydrogen atom, [H]	4.728
N-H	C[N]C(=O)C(N)C1CC1 + hydrogen atom, [H]	4.734

O=[N+]([O-])c1cc(F)[nH]n1:

bond	radicals formed	bond dissociation enthalpy (eV)
C-N	O=[N+][O-] + Fc1c[c]n[nH]1	3.154
N-H	O=[N+]([O-])C1=N[N]C(F)=C1 + hydrogen atom, [H]	4.586
C-H	O=[N+]([O-])c1[c]c(F)[nH]n1 + hydrogen atom, [H]	5.398
C-F	O=[N+]([O-])c1c[c][nH]n1 + fluorine atom, [F]	5.540

C=CCC1CN1[N+](=O)[O-]:

bond	radicals formed	bond dissociation enthalpy (eV)
N-N	C=CCC1C[N]1 + O=[N+][O-]	1.842
C-C	allyl radical, [CH2]C=C + O=[N+]([O-])N1[CH]C1	3.661
C-H	C=C[CH]C1CN1[N+](=O)[O-] + hydrogen atom, [H]	3.725
C-C	vinyl radical, [CH]=C + [CH2]C1CN1[N+](=O)[O-]	4.306
C-H	C=CC[C]1CN1[N+](=O)[O-] + hydrogen atom, [H]	4.552
C-H	C=CCC1[CH]N1[N+](=O)[O-] + hydrogen atom, [H]	4.634
C-H	C=[C]CC1CN1[N+](=O)[O-] + hydrogen atom, [H]	4.719
C-H	[CH]=CCC1CN1[N+](=O)[O-] + hydrogen atom, [H]	4.856

CN(C)c1cc(N)nc(C=O)n1:

bond	radicals formed	bond dissociation enthalpy (eV)
C-N	methyl radical, [CH3] + C[N]c1cc(N)nc(C=O)n1	3.432
C-H	CN(C)c1cc(N)nc([C]=O)n1 + hydrogen atom, [H]	3.949
C-C	CN(C)c1cc(N)n[c]n1 + formyl radical, [CH]=O	3.953
C-H	[CH2]N(C)c1cc(N)nc(C=O)n1 + hydrogen atom, [H]	3.957
N-H	CN(C)c1cc([NH])nc(C=O)n1 + hydrogen atom, [H]	4.301
C-N	C[N]C + Nc1c[c]nc(C=O)n1	4.332
C-N	CN(C)c1c[c]nc(C=O)n1 + amino radical, [NH2]	4.650
C-H	CN(C)c1[c]c(N)nc(C=O)n1 + hydrogen atom, [H]	4.909